Effects of one substituent (calculated, isolated molecules, 298.15 K, machine-learned potential, ±2 kJ/mol)

**Bond dissociation enthalpy**

| substituent | molecule | product | bond dissociation enthalpy (kJ/mol) |
| --- | --- | --- | --- |
| phenyl | CC(C)(C)c1cnc(-c2ccccc2)nc1 | CC(C)(C)c1[c]nc(-c2ccccc2)nc1 + [H] | 436 |
| ethyl | CCc1ncc(C(C)(C)C)cn1 | CCc1n[c]c(C(C)(C)C)cn1 + [H] | 439 |
| ethynyl | C#Cc1ncc(C(C)(C)C)cn1 | C#Cc1n[c]c(C(C)(C)C)cn1 + [H] | 439 |
| methylsulfonyl | CC(C)(C)c1cnc(S(C)(=O)=O)nc1 | CC(C)(C)c1[c]nc(S(C)(=O)=O)nc1 + [H] | 443 |
| methylthio | CSc1ncc(C(C)(C)C)cn1 | CSc1n[c]c(C(C)(C)C)cn1 + [H] | 438 |
| trifluoromethyl | CC(C)(C)c1cnc(C(F)(F)F)nc1 | CC(C)(C)c1[c]nc(C(F)(F)F)nc1 + [H] | 443 |
| chloro | CC(C)(C)c1cnc(Cl)nc1 | CC(C)(C)c1[c]nc(Cl)nc1 + [H] | 443 |
| fluoro | CC(C)(C)c1cnc(F)nc1 | CC(C)(C)c1[c]nc(F)nc1 + [H] | 445 |

| substituent | molecule | product | bond dissociation enthalpy (kJ/mol) |
| --- | --- | --- | --- |
| methoxycarbonyl | COC(=O)CSCF | COC(=O)[CH]SCF + [H] | 372 |
| methyl | CCSCF | C[CH]SCF + [H] | 395 |
| H | CSCF | [CH2]SCF + [H] | 399 |
| bromo | FCSCBr | FCS[CH]Br + [H] | 397 |
| aminomethyl | NCCSCF | NC[CH]SCF + [H] | 396 |
| isopropyl | CC(C)CSCF | CC(C)[CH]SCF + [H] | 396 |
| acetamido | CC(=O)NCSCF | CC(=O)N[CH]SCF + [H] | 376 |
| vinyl | C=CCSCF | C=C[CH]SCF + [H] | 351 |

**Proton affinity**

| substituent | molecule | product | proton affinity (kJ/mol) |
| --- | --- | --- | --- |
| methoxycarbonyl | C#CCSCC(=O)OC | C#CC[SH+]CC(=O)OC | 834 |
| cyano | C#CCSCC#N | C#CC[SH+]CC#N | 766 |
| benzyl | C#CCSCCc1ccccc1 | C#CC[SH+]CCc1ccccc1 | 852 |
| hydroxymethyl | C#CCSCCO | C#CC[SH+]CCO | 837 |
| isopropyl | C#CCSCC(C)C | C#CC[SH+]CC(C)C | 845 |
| methylsulfonyl | C#CCSCS(C)(=O)=O | C#CC[SH+]CS(C)(=O)=O | 800 |
| phenyl | C#CCSCc1ccccc1 | C#CC[SH+]Cc1ccccc1 | 846 |
| formyl | C#CCSCC=O | C#CC[SH+]CC=O | 818 |